Reaction enthalpies from bond strengths (computed, isolated molecules, 298.15 K, bond dissociation enthalpies in kcal/mol, machine-learned potential, ±0.5 kcal/mol)

c1cc(N2CC2)ccn1 + BrBr (bromine) -> BrN1CC1 + Brc1ccncc1: ΔH 14.8 kcal/mol
  broken: N-C in c1cc(N2CC2)ccn1 95.5, Br-Br in BrBr (bromine) 46.0
  formed: N-Br in BrN1CC1 45.7, C-Br in Brc1ccncc1 81.0